# Tautomers (calculated, gas phase, 298.15 K, ±0.018 eV)

| tautomer A | tautomer B | ΔH (A to B) (eV) | ΔG (A to B) (eV) |
| --- | --- | --- | --- |
| C=C(O)OCC=CCN | CC(=O)OCC=CCN | -1.144 | -1.139 |